Distorted molecules, calculated positions (pm) and forces (nN, ±0.014). Atoms in the order of the SMILES, hydrogens last

COCCC[C@@H](Br)CCO

Energy above the relaxed shape: 253 zJ

Positions:
C1 264.6 -28.8 -96.0
O2 154.5 27.2 -30.9
C3 160.8 10.7 110.5
C4 37.7 73.1 178.6
C5 -90.7 -28.1 174.0
C6 -130.8 -63.8 43.7
Br7 -263.9 -202.7 57.9
C8 -176.9 49.7 -56.7
C9 -175.3 4.0 -202.7
O10 -48.0 -33.0 -231.5
H11 249.4 -16.6 -195.7
H12 354.9 30.5 -57.9
H13 281.1 -128.5 -79.8
H14 179.2 -93.7 136.9
H15 249.1 64.7 141.5
H16 5.0 171.6 127.4
H17 64.6 94.8 276.1
H18 -61.8 -113.9 239.3
H19 -168.6 32.3 225.5
H20 -46.0 -129.5 -19.7
H21 -102.7 128.1 -42.2
H22 -272.6 79.9 -19.3
H23 -247.9 -75.1 -216.2
H24 -216.1 94.5 -253.4
H25 18.9 8.9 -181.8

Forces:
C1 2.682 5.135 4.207
O2 -1.844 -0.764 0.599
C3 -0.330 1.673 -0.592
C4 -2.818 -1.372 -5.640
C5 4.010 4.398 6.619
C6 2.640 -3.870 -9.424
Br7 -1.454 -0.591 -0.033
C8 0.934 -2.753 2.825
C9 -2.389 3.513 3.426
O10 0.526 -2.965 -4.459
H11 -0.290 1.012 -4.636
H12 -1.129 -1.476 -1.421
H13 0.222 -4.250 1.413
H14 -0.676 -0.286 0.027
H15 0.757 0.425 0.565
H16 1.443 -2.465 1.205
H17 0.332 0.550 3.340
H18 -0.779 0.821 -1.002
H19 0.186 -1.116 -0.273
H20 -3.029 3.155 3.164
H21 -0.299 0.443 -0.383
H22 -1.055 0.887 -0.216
H23 0.375 -0.722 -0.400
H24 0.971 -0.955 -0.818
H25 1.010 1.571 1.909

Bond to hydrogen, length, relaxed length, force on H away from its neighbour:
C1–H11 101.6 108.7 4.715
C1–H12 114.6 109.3 -2.127
C1–H13 102.3 109.4 4.400
C3–H14 109.2 109.8 0.166
C3–H15 108.0 109.5 0.993
C4–H16 115.7 109.1 -3.039
C4–H17 103.4 109.2 3.350
C5–H18 111.6 109.1 -1.419
C5–H19 111.2 109.3 -0.863
C6–H20 124.6 108.6 -5.335
C8–H21 108.9 109.3 0.064
C8–H22 107.1 109.1 1.117
C9–H23 108.2 108.9 0.326
C9–H24 111.5 109.3 -0.759
O10–H25 93.3 96.3 2.447

CC(=O)O/N=C/C(N)=O

Energy above the relaxed shape: 378 zJ

Positions:
C1 -56.8 -199.9 243.4
C2 -87.9 -128.3 115.7
O3 -187.0 -137.0 50.1
O4 51.7 -22.9 74.5
N5 -0.5 23.3 -35.0
C6 99.9 97.5 -59.5
C7 98.0 181.2 -183.5
N8 -13.2 170.7 -258.9
O9 193.5 252.1 -209.4
H10 -140.4 -264.0 269.1
H11 33.6 -259.2 231.1
H12 -38.8 -127.8 322.7
H13 187.5 104.2 4.0
H14 -88.0 110.0 -230.7
H15 -19.4 224.8 -343.1

Forces:
C1 0.415 0.377 -0.243
C2 0.249 -0.073 0.368
O3 3.934 1.449 1.002
O4 -8.343 -11.281 9.591
N5 3.491 4.010 -2.956
C6 -0.161 4.997 -7.356
C7 0.698 -0.270 0.988
N8 -0.303 0.075 -0.355
O9 0.115 0.367 -0.439
H10 -0.067 -0.010 -0.037
H11 0.037 0.095 -0.091
H12 0.042 0.091 -0.104
H13 -0.101 0.143 -0.309
H14 0.037 0.076 -0.088
H15 -0.043 -0.045 0.032

Bond to hydrogen, length, relaxed length, force on H away from its neighbour:
C1–H10 108.4 108.4 0.049
C1–H11 108.8 108.8 -0.011
C1–H12 108.7 108.7 -0.009
C6–H13 108.4 108.4 -0.254
N8–H14 100.4 100.4 -0.098
N8–H15 100.3 100.3 -0.048

CP(C)/C=C/C=N\[C@@H]1CO1

Energy above the relaxed shape: 949 zJ

Positions:
C1 -323.6 -93.0 -104.5
P2 -153.3 -155.7 -129.4
C3 -97.4 -23.6 -238.6
C4 -86.6 -115.0 29.5
C5 29.3 -58.5 48.8
C6 79.1 -42.6 190.3
N7 174.4 11.2 210.5
C8 267.7 90.7 138.4
C9 271.9 219.7 114.4
O10 224.8 171.9 17.9
H11 -388.5 -95.1 -197.6
H12 -333.8 25.3 -71.1
H13 -374.1 -144.8 -7.0
H14 14.8 -56.6 -260.8
H15 -88.1 66.8 -190.8
H16 -148.5 -30.2 -330.6
H17 -132.1 -180.3 114.8
H18 82.8 6.0 -37.9
H19 28.4 -91.9 267.9
H20 378.5 31.6 110.2
H21 197.5 286.0 196.6
H22 362.0 285.8 113.7

Forces:
C1 -4.080 3.395 3.946
P2 -2.416 -0.394 -0.798
C3 6.410 -5.064 -0.475
C4 -2.788 -4.392 1.359
C5 2.322 4.668 -0.925
C6 -18.889 -11.194 -10.495
N7 25.722 16.183 7.428
C8 4.487 -15.932 -0.863
C9 5.113 23.764 21.043
O10 -8.189 -9.547 -17.844
H11 1.148 -0.928 1.990
H12 1.250 -4.318 -1.343
H13 1.469 1.299 -4.253
H14 -3.327 1.275 0.169
H15 -0.543 3.819 1.259
H16 -1.083 0.560 -1.448
H17 1.014 2.355 -2.104
H18 -1.830 -2.838 3.689
H19 -1.840 -1.526 1.535
H20 -5.842 2.143 1.569
H21 1.989 -2.076 -3.113
H22 -0.100 -1.254 -0.326

Bond to hydrogen, length, relaxed length, force on H away from its neighbour:
C1–H11 113.5 108.9 -2.271
C1–H12 123.3 108.9 -4.608
C1–H13 121.4 109.0 -4.581
C3–H14 119.0 109.0 -3.521
C3–H15 102.7 108.9 3.899
C3–H16 105.4 109.0 1.753
C4–H17 116.7 108.9 -3.252
C5–H18 120.6 107.8 -4.983
C6–H19 105.0 109.0 2.740
C8–H20 128.7 108.3 -6.357
C9–H21 129.2 108.2 -4.192
C9–H22 111.7 108.1 -0.820